**Enthalpies of homolysis, computed (gas phase, 298.15 K, some bonds left out, ±2 kJ/mol)**

**COC(=O)CCCC1CCCOC1Br**

| bond | radicals formed | enthalpy of homolysis (kJ/mol) |
| --- | --- | --- |
| C-H | COC(=O)CCCC1C[CH]COC1Br + [H] | 419 |
| C-H | [CH2]OC(=O)CCCC1CCCOC1Br + [H] | 418 |
| C-H | COC(=O)CCCC1[CH]CCOC1Br + [H] | 418 |
| C-O | C[O] + O=[C]CCCC1CCCOC1Br | 418 |
| C-H | COC(=O)C[CH]CC1CCCOC1Br + [H] | 414 |
| C-H | COC(=O)CC[CH]C1CCCOC1Br + [H] | 412 |
| C-H | COC(=O)CCCC1CCCO[C]1Br + [H] | 410 |
| C-H | COC(=O)CCCC1CC[CH]OC1Br + [H] | 405 |
| C-H | COC(=O)[CH]CCC1CCCOC1Br + [H] | 395 |
| C-C | CO[C]=O + [CH2]CCC1CCCOC1Br | 391 |
| C-C | [CH2]CC(=O)OC + [CH2]C1CCCOC1Br | 375 |
| C-O | [CH3] + [O]C(=O)CCCC1CCCOC1Br | 363 |
| C-C | [CH2]C(=O)OC + [CH2]CC1CCCOC1Br | 358 |
| C-Br | COC(=O)CCCC1[CH]OCCC1 + [Br] | 300 |

**COC(=O)CCOc1nc(Cl)ns1**

| bond | radicals formed | enthalpy of homolysis (kJ/mol) |
| --- | --- | --- |
| C-O | COC(=O)CC[O] + Clc1n[c]sn1 | 452 |
| C-O | C[O] + O=[C]CCOc1nc(Cl)ns1 | 425 |
| C-H | [CH2]OC(=O)CCOc1nc(Cl)ns1 + [H] | 418 |
| C-H | COC(=O)C[CH]Oc1nc(Cl)ns1 + [H] | 417 |
| C-H | COC(=O)[CH]COc1nc(Cl)ns1 + [H] | 405 |
| C-Cl | COC(=O)CCOc1n[c]ns1 + [Cl] | 398 |
| C-C | CO[C]=O + [CH2]COc1nc(Cl)ns1 | 394 |
| C-O | [CH3] + [O]C(=O)CCOc1nc(Cl)ns1 | 373 |
| C-C | [CH2]C(=O)OC + [CH2]Oc1nc(Cl)ns1 | 364 |
| C-O | [CH2]CC(=O)OC + [O]c1nc(Cl)ns1 | 285 |

**COC(=O)CCc1cccc2ncc(C=NO)cc12**

| bond | radicals formed | enthalpy of homolysis (kJ/mol) |
| --- | --- | --- |
| C-H | COC(=O)CCc1cc[c]c2ncc(C=NO)cc12 + [H] | 482 |
| C-C | COC(=O)CCc1cccc2nc[c]cc12 + [CH]=NO | 472 |
| C-H | COC(=O)CCc1c[c]cc2ncc(C=NO)cc12 + [H] | 472 |
| C-H | COC(=O)CCc1[c]ccc2ncc(C=NO)cc12 + [H] | 471 |
| C-H | COC(=O)CCc1cccc2ncc(C=NO)[c]c12 + [H] | 467 |
| C-H | COC(=O)CCc1cccc2n[c]c(C=NO)cc12 + [H] | 446 |
| C-C | [CH2]CC(=O)OC + ON=Cc1cnc2ccc[c]c2c1 | 432 |
| C-O | C[O] + O=[C]CCc1cccc2ncc(C=NO)cc12 | 421 |
| C-H | [CH2]OC(=O)CCc1cccc2ncc(C=NO)cc12 + [H] | 417 |
| C-C | CO[C]=O + [CH2]Cc1cccc2ncc(C=NO)cc12 | 394 |
| C-H | COC(=O)[CH]Cc1cccc2ncc(C=NO)cc12 + [H] | 389 |
| C-H | COC(=O)C[CH]c1cccc2ncc(C=NO)cc12 + [H] | 373 |
| C-O | [CH3] + [O]C(=O)CCc1cccc2ncc(C=NO)cc12 | 370 |
| O-H | COC(=O)CCc1cccc2ncc(C=N[O])cc12 + [H] | 345 |
| C-C | [CH2]C(=O)OC + [CH2]c1cccc2ncc(C=NO)cc12 | 306 |
| N-O | COC(=O)CCc1cccc2ncc(C=[N])cc12 + [OH] | 264 |